Isomers, computed (gas phase, 298.15 K, ±0.2 kcal/mol)

C15H25NO2Si:

isomer: enthalpy above the lowest of these (kcal/mol)
C[Si](C)(C)CC(=O)[C@@H]1CC[C@@H](CCc2cocn2)C1: 0.4
C[Si](C)(C)CC(=O)[C@@H]1CC[C@H](CCc2cocn2)C1: 0.0

C8H12F2:

CC(C)/C=C\C=C/C(F)F: 2.8
CC(C)/C=C/C=C\C(F)F: 1.2
CC(C)/C=C\C=C\C(F)F: 0.7
CC(C)/C=C/C=C/C(F)F: 0.0